**Bond strengths (calculated, isolated molecules, 298.15 K, some bonds left out, ±2 kJ/mol)**

CC(C)COC(=O)C(N)N(C)C:

bond: radicals formed; bond dissociation enthalpy (kJ/mol)
- N-H: CC(C)COC(=O)C([NH])N(C)C + [H] (hydrogen atom); 430.3
- C-H: [CH2]C(C)COC(=O)C(N)N(C)C + [H] (hydrogen atom); 426.7
- C-O: CC(C)C[O] + CN(C)C(N)[C]=O; 416.1
- C-H: CC(C)[CH]OC(=O)C(N)N(C)C + [H] (hydrogen atom); 414.8
- C-H: C[C](C)COC(=O)C(N)N(C)C + [H] (hydrogen atom); 404.0
- C-H: [CH2]N(C)C(N)C(=O)OCC(C)C + [H] (hydrogen atom); 387.3
- C-C: [CH3] (methyl radical) + C[CH]COC(=O)C(N)N(C)C; 371.6
- C-C: C[CH]C (isopropyl radical) + [CH2]OC(=O)C(N)N(C)C; 371.2
- C-C: CC(C)CO[C]=O + CN(C)[CH]N; 353.5
- C-N: C[N]C(N)C(=O)OCC(C)C + [CH3] (methyl radical); 334.2
- C-H: CC(C)COC(=O)[C](N)N(C)C + [H] (hydrogen atom); 333.7
- C-N: CC(C)COC(=O)[CH]N(C)C + [NH2] (amino radical); 295.3
- C-N: CC(C)COC(=O)[CH]N + C[N]C; 259.4

CC(C)CC=NO:

- C-H: CC(C)C[C]=NO + [H] (hydrogen atom); 434.7
- C-H: [CH2]C(C)CC=NO + [H] (hydrogen atom); 426.5
- C-C: [CH2]C(C)C + [CH]=NO; 407.5
- C-H: C[C](C)CC=NO + [H] (hydrogen atom); 407.1
- C-C: [CH3] (methyl radical) + C[CH]CC=NO; 373.7
- C-H: CC(C)[CH]C=NO + [H] (hydrogen atom); 358.1
- O-H: CC(C)CC=N[O] + [H] (hydrogen atom); 352.0
- C-C: C[CH]C (isopropyl radical) + [CH2]C=NO; 308.6
- N-O: CC(C)CC=[N] + [OH] (hydroxyl radical); 257.4

c1ccc(Cc2cccc(C3CC3)n2)cc1:

- C-H: [c]1ccc(C2CC2)nc1Cc1ccccc1 + [H] (hydrogen atom); 474.4
- C-H: [c]1ccc(Cc2ccccc2)nc1C1CC1 + [H] (hydrogen atom); 474.0
- C-H: [c]1ccc(Cc2cccc(C3CC3)n2)cc1 + [H] (hydrogen atom); 471.9
- C-H: [c]1ccccc1Cc1cccc(C2CC2)n1 + [H] (hydrogen atom); 471.0
- C-H: [c]1cccc(Cc2cccc(C3CC3)n2)c1 + [H] (hydrogen atom); 470.2
- C-H: [c]1cc(Cc2ccccc2)nc(C2CC2)c1 + [H] (hydrogen atom); 467.6
- C-C: [c]1cccc(Cc2ccccc2)n1 + [CH]1CC1; 464.3
- C-H: [CH]1CC1c1cccc(Cc2ccccc2)n1 + [H] (hydrogen atom); 455.5
- C-H: c1ccc(Cc2cccc([C]3CC3)n2)cc1 + [H] (hydrogen atom); 423.4
- C-C: [c]1ccccc1 (phenyl radical) + [CH2]c1cccc(C2CC2)n1; 385.1
- C-C: [CH2]c1ccccc1 (benzyl radical) + [c]1cccc(C2CC2)n1; 372.5
- C-H: [CH](c1ccccc1)c1cccc(C2CC2)n1 + [H] (hydrogen atom); 341.5

CC(=O)CCC1CC1:

- C-H: CC(=O)CCC1[CH]C1 + [H] (hydrogen atom); 455.1
- C-H: CC(=O)CC[C]1CC1 + [H] (hydrogen atom); 444.0
- C-C: [CH2]CC(C)=O + [CH]1CC1; 412.4
- C-H: CC(=O)C[CH]C1CC1 + [H] (hydrogen atom); 406.2
- C-H: [CH2]C(=O)CCC1CC1 + [H] (hydrogen atom); 403.9
- C-H: CC(=O)[CH]CC1CC1 + [H] (hydrogen atom); 386.2
- C-C: [CH3] (methyl radical) + O=[C]CCC1CC1; 353.2
- C-C: C[C]=O (acetyl radical) + [CH2]CC1CC1; 351.3
- C-C: [CH2]C(C)=O + [CH2]C1CC1; 340.8